## Proton affinities (computed, gas phase, 298.15 K, from a machine-learned potential, ±0.02 eV)

### C[Si](C)(C)c1csc2cccnc12

ion formed	atom	proton affinity (eV)
C[Si](C)(C)c1csc2ccc[nH+]c12	N	9.922

### C[Si](C)(C)c1csnn1

ion formed	atom	proton affinity (eV)
C[Si](C)(C)c1csn[nH+]1	N	9.407
C[Si](C)(C)c1cs[nH+]n1	N	9.056